Distorted molecules, calculated positions (bohr), relaxed positions (bohr), forces (hartree/bohr, ±0.00018) and work on the way back, half of force times distance (hartree). Atoms in the order of the SMILES, hydrogens last

**S[C@H](Br)CC1CCC1**

| atom | x (bohr) | y (bohr) | z (bohr) | x0 (bohr) | y0 (bohr) | z0 (bohr) | Fx (hartree/bohr) | Fy (hartree/bohr) | Fz (hartree/bohr) | work (hartree) |
| --- | --- | --- | --- | --- | --- | --- | --- | --- | --- | --- |
| S1 | -0.583 | 5.701 | 3.587 | -0.740 | 5.693 | 3.748 | -0.0025 | 0.0059 | -0.0130 | -0.0009 |
| C2 | -0.868 | 3.788 | 0.799 | -1.051 | 3.635 | 1.066 | -0.4584 | -0.1193 | 0.4467 | 0.1107 |
| Br3 | -4.189 | 4.183 | -0.949 | -4.311 | 4.096 | -0.650 | 0.0170 | 0.0011 | 0.0058 | -0.0002 |
| C4 | -0.810 | 0.777 | 2.166 | -0.736 | 0.916 | 1.926 | 0.2865 | 0.1007 | -0.2239 | 0.0445 |
| C5 | -0.772 | -0.781 | -0.109 | -0.660 | -0.949 | -0.238 | 0.0890 | -0.0823 | -0.0273 | 0.0137 |
| C6 | 0.207 | -3.864 | 0.085 | 0.208 | -3.680 | 0.322 | -0.0125 | 0.0720 | 0.1210 | 0.0210 |
| C7 | 1.523 | -3.741 | -2.213 | 1.565 | -3.675 | -2.262 | 0.0807 | 0.0062 | -0.0850 | 0.0040 |
| C8 | 1.705 | -0.639 | -2.483 | 1.515 | -0.757 | -2.179 | 0.0895 | -0.2872 | 0.4868 | 0.0824 |
| H9 | -1.136 | 7.859 | 2.400 | -0.914 | 7.864 | 2.469 | 0.0017 | 0.0054 | 0.0037 | 0.0003 |
| H10 | 0.196 | 3.966 | -0.162 | 0.330 | 4.127 | -0.369 | 0.4343 | 0.0715 | -0.3993 | 0.0762 |
| H11 | 1.256 | 0.721 | 2.949 | 1.054 | 0.817 | 2.958 | -0.0441 | 0.0004 | 0.0005 | 0.0045 |
| H12 | -2.089 | 0.573 | 3.148 | -2.245 | 0.445 | 3.253 | -0.2287 | -0.0335 | 0.1873 | 0.0298 |
| H13 | -2.282 | -0.802 | -1.265 | -2.470 | -0.979 | -1.223 | -0.0620 | 0.0033 | -0.0287 | 0.0049 |
| H14 | 1.690 | -3.744 | 1.899 | 1.568 | -3.709 | 1.870 | -0.0416 | -0.0114 | -0.0443 | 0.0030 |
| H15 | -1.378 | -5.106 | 0.451 | -1.235 | -5.102 | 0.664 | 0.0062 | -0.0089 | -0.0005 | 0.0004 |
| H16 | 0.339 | -4.402 | -3.821 | 0.338 | -4.393 | -3.747 | 0.0143 | -0.0012 | 0.0076 | 0.0003 |
| H17 | 3.606 | -4.848 | -2.137 | 3.394 | -4.602 | -2.392 | -0.0576 | 0.0292 | -0.0122 | 0.0113 |
| H18 | 1.282 | 0.076 | -3.723 | 1.166 | 0.263 | -3.929 | -0.1326 | 0.2383 | -0.4172 | 0.0729 |
| H19 | 3.150 | 0.021 | -1.247 | 3.222 | -0.015 | -1.289 | 0.0206 | 0.0097 | -0.0081 | 0.0007 |

Sum of the work: 0.4794 hartree. Energy above the relaxed shape: 0.3970 hartree

**C=C(C)C(C)=O**

| atom | x (bohr) | y (bohr) | z (bohr) | x0 (bohr) | y0 (bohr) | z0 (bohr) | Fx (hartree/bohr) | Fy (hartree/bohr) | Fz (hartree/bohr) | work (hartree) |
| --- | --- | --- | --- | --- | --- | --- | --- | --- | --- | --- |
| C1 | 1.593 | -1.664 | -1.797 | 1.542 | -1.637 | -1.809 | -0.0157 | 0.0354 | 0.0052 | 0.0008 |
| C2 | 0.079 | -1.013 | 0.168 | 0.083 | -1.061 | 0.174 | 0.0083 | -0.0333 | 0.0023 | 0.0008 |
| C3 | -0.834 | -3.004 | 2.085 | -0.800 | -2.982 | 2.053 | 0.0226 | 0.0213 | 0.0060 | 0.0005 |
| C4 | -0.767 | 1.602 | 0.663 | -0.765 | 1.588 | 0.635 | 0.0052 | -0.0045 | -0.0124 | 0.0002 |
| C5 | 0.057 | 3.676 | -1.128 | 0.060 | 3.664 | -1.137 | 0.0016 | 0.0128 | -0.0024 | -0.0001 |
| O6 | -2.130 | 1.970 | 2.466 | -2.108 | 2.048 | 2.443 | -0.0026 | 0.0101 | 0.0027 | 0.0003 |
| H7 | 2.158 | -3.573 | -2.121 | 2.151 | -3.558 | -2.141 | 0.0036 | -0.0072 | -0.0019 | 0.0000 |
| H8 | 2.151 | -0.160 | -3.139 | 2.159 | -0.221 | -3.144 | 0.0000 | -0.0159 | 0.0081 | 0.0005 |
| H9 | -0.218 | -2.427 | 4.040 | -0.166 | -2.483 | 3.947 | -0.0026 | -0.0086 | -0.0202 | 0.0011 |
| H10 | -2.863 | -3.018 | 2.187 | -2.856 | -3.034 | 2.120 | -0.0088 | -0.0032 | -0.0033 | 0.0001 |
| H11 | -0.058 | -4.849 | 1.563 | -0.090 | -4.849 | 1.572 | -0.0043 | 0.0038 | 0.0044 | 0.0001 |
| H12 | 2.122 | 3.927 | -1.209 | 2.113 | 3.816 | -1.166 | -0.0068 | -0.0036 | 0.0056 | 0.0004 |
| H13 | -0.505 | 3.347 | -3.100 | -0.567 | 3.278 | -3.058 | -0.0028 | -0.0033 | 0.0076 | 0.0004 |
| H14 | -0.799 | 5.446 | -0.488 | -0.751 | 5.433 | -0.490 | 0.0024 | -0.0037 | -0.0017 | 0.0001 |

Sum of the work: 0.0052 hartree. Energy above the relaxed shape: 0.0053 hartree

**CS[C@@H]1C=C[C@H](F)C=C1**

| atom | x (bohr) | y (bohr) | z (bohr) | x0 (bohr) | y0 (bohr) | z0 (bohr) | Fx (hartree/bohr) | Fy (hartree/bohr) | Fz (hartree/bohr) | work (hartree) |
| --- | --- | --- | --- | --- | --- | --- | --- | --- | --- | --- |
| C1 | -0.141 | 0.622 | 4.079 | -0.362 | 0.667 | 4.269 | -0.0573 | -0.0111 | 0.0828 | 0.0139 |
| S2 | 0.798 | 3.622 | 2.777 | 0.696 | 3.534 | 2.777 | -0.0091 | -0.0089 | 0.0603 | 0.0009 |
| C3 | 0.559 | 2.682 | -0.223 | 0.821 | 2.492 | -0.524 | 0.1397 | -0.0537 | -0.0640 | 0.0330 |
| C4 | -1.645 | 1.528 | -0.980 | -1.758 | 1.784 | -1.409 | -0.1321 | -0.0187 | -0.0973 | 0.0259 |
| C5 | -2.412 | -0.713 | -2.377 | -2.371 | -0.548 | -2.142 | 0.1181 | 0.1146 | 0.0830 | 0.0216 |
| C6 | -0.902 | -2.889 | -2.553 | -0.506 | -2.658 | -2.245 | 0.1030 | 0.0644 | 0.2160 | 0.0611 |
| F7 | -1.526 | -4.489 | -0.565 | -1.310 | -4.575 | -0.580 | -0.0267 | -0.0304 | -0.0152 | -0.0015 |
| C8 | 2.017 | -2.339 | -1.542 | 2.115 | -1.905 | -1.540 | -0.0006 | 0.1517 | 0.0104 | 0.0329 |
| C9 | 2.779 | 0.334 | -0.725 | 2.718 | 0.429 | -0.808 | -0.1226 | -0.0732 | -0.0413 | 0.0020 |
| H10 | -0.329 | 1.189 | 6.285 | -0.482 | 1.083 | 6.278 | 0.0022 | -0.0152 | -0.0465 | 0.0008 |
| H11 | 1.199 | -0.998 | 4.151 | 0.979 | -0.860 | 3.969 | -0.0063 | 0.0170 | -0.0144 | 0.0032 |
| H12 | -2.322 | -0.174 | 3.618 | -2.214 | 0.110 | 3.575 | 0.0640 | 0.0267 | 0.0039 | 0.0072 |
| H13 | 1.256 | 4.380 | -1.302 | 1.467 | 4.196 | -1.494 | -0.0148 | -0.0189 | -0.0026 | 0.0004 |
| H14 | -2.977 | 3.187 | -1.232 | -3.176 | 3.256 | -1.354 | -0.0092 | -0.0296 | 0.0098 | -0.0007 |
| H15 | -4.147 | -1.097 | -2.713 | -4.286 | -0.993 | -2.704 | -0.1228 | -0.0052 | -0.0264 | 0.0081 |
| H16 | -0.563 | -3.441 | -4.154 | -0.523 | -3.541 | -4.111 | 0.0126 | -0.0911 | -0.1732 | 0.0011 |
| H17 | 3.699 | -3.398 | -1.828 | 3.545 | -3.363 | -1.655 | 0.0012 | -0.0244 | -0.0041 | -0.0009 |
| H18 | 4.468 | 0.871 | -0.020 | 4.647 | 0.889 | -0.306 | 0.0607 | 0.0060 | 0.0189 | 0.0028 |

Sum of the work: 0.2119 hartree. Energy above the relaxed shape: 0.2250 hartree